# Geometry and vibrations of C1C[C@H]2CC[C@@H]3CC[C@H]3C[C@H]2C1, C12H20 (calculated, isolated molecules, Å, at the energy minimum)

Vibrational wavenumbers, cm⁻¹: 52, 100, 193, 225, 254, 271, 288, 310, 333, 357, 479, 486, 523, 570, 590, 635, 706, 781, 826, 860, 868, 890, 900, 924, 935, 942, 955, 959, 1010, 1014, 1039, 1060, 1066, 1076, 1090, 1108, 1141, 1158, 1167, 1179, 1206, 1215, 1230, 1232, 1249, 1256, 1261, 1273, 1285, 1297, 1308, 1316, 1331, 1341, 1346, 1352, 1365, 1373, 1389, 1394, 1410, 1428, 1484, 1488, 1491, 1494, 1494, 1499, 1510, 1513, 2994, 2995, 3003, 3005, 3010, 3015, 3020, 3023, 3028, 3038, 3049, 3053, 3054, 3056, 3062, 3088, 3091, 3101, 3112, 3123
Zero-point energy: 8.125 eV
Entropy at 298.15 K (vibrations below 60 cm^-1 counted as 60): 414.8 J/(mol K)
Rotational constants (GHz): 1.952, 0.632, 0.509

32
C12H20
C 3.279 -0.542 0.590
C 2.535 -1.067 -0.634
C 1.216 -0.263 -0.717
C 0.099 -1.169 -1.253
C -1.182 -0.475 -1.724
C -1.984 -0.017 -0.534
C -3.231 0.890 -0.568
C -2.765 1.436 0.806
C -1.336 1.008 0.406
C -0.291 0.484 1.362
C 1.082 0.407 0.698
C 2.139 -0.280 1.565
H 4.027 -1.240 0.965
H 3.785 0.398 0.355
H 3.111 -1.008 -1.557
H 2.292 -2.121 -0.472
H 1.341 0.541 -1.448
H -0.154 -1.923 -0.500
H 0.529 -1.719 -2.094
H -1.766 -1.168 -2.336
H -0.927 0.378 -2.361
H -2.234 -0.893 0.075
H -3.140 1.656 -1.339
H -4.210 0.420 -0.636
H -3.145 0.812 1.617
H -2.943 2.483 1.041
H -0.908 1.812 -0.204
H -0.597 -0.501 1.728
H -0.205 1.129 2.242
H 1.412 1.443 0.562
H 1.748 -1.232 1.937
H 2.422 0.322 2.428